**Proton affinities, calculated (gas phase, 298.15 K, machine-learned potential, ±0.6 kcal/mol)**

CS(=O)C=Cc1cccc(S)c1

| ion formed | atom | proton affinity (kcal/mol) |
| --- | --- | --- |
| CS(=[OH+])C=Cc1cccc(S)c1 | O | 218.0 |
| CS(=O)C=Cc1cccc([SH2+])c1 | S | 188.7 |

CSC=Cc1cccc(-c2ccc(C#N)cc2)c1

| ion formed | atom | proton affinity (kcal/mol) |
| --- | --- | --- |
| CSC=Cc1cccc(-c2ccc(C#[NH+])cc2)c1 | N | 200.2 |
| C[SH+]C=Cc1cccc(-c2ccc(C#N)cc2)c1 | S | 199.8 |

CSC=Cc1ccccc1

| ion formed | atom | proton affinity (kcal/mol) |
| --- | --- | --- |
| C[SH+]C=Cc1ccccc1 | S | 203.3 |

CSc1cccc(C=CCC#N)c1

| ion formed | atom | proton affinity (kcal/mol) |
| --- | --- | --- |
| C[SH+]c1cccc(C=CCC#N)c1 | S | 199.6 |
| CSc1cccc(C=CCC#[NH+])c1 | N | 192.7 |